Bond dissociation enthalpy by substituent (calculated, gas phase, 298.15 K, from a machine-learned potential, ±2 kJ/mol):

substituent: molecule, product, bond dissociation enthalpy (kJ/mol)
methylthio: CSCC(=O)OOC(C)=O, CSCC([O])=O + CC([O])=O, 133.6
bromo: CC(=O)OOC(=O)CBr, CC([O])=O + [O]C(=O)CBr, 143.5
propynyl: CC#CCC(=O)OOC(C)=O, CC#CCC([O])=O + CC([O])=O, 143.6
2-thienyl: CC(=O)OOC(=O)Cc1cccs1, CC([O])=O + [O]C(=O)Cc1cccs1, 144.8
chloro: CC(=O)OOC(=O)CCl, CC([O])=O + [O]C(=O)CCl, 144.9
2-furyl: CC(=O)OOC(=O)Cc1ccco1, CC([O])=O + [O]C(=O)Cc1ccco1, 145.1
4-methoxyphenyl: COc1ccc(CC(=O)OOC(C)=O)cc1, COc1ccc(CC([O])=O)cc1 + CC([O])=O, 145.1
H: CC(=O)OOC(C)=O, CC([O])=O + CC([O])=O, 145.1
4-fluorophenyl: CC(=O)OOC(=O)Cc1ccc(F)cc1, CC([O])=O + [O]C(=O)Cc1ccc(F)cc1, 147.0
fluoro: CC(=O)OOC(=O)CF, CC([O])=O + [O]C(=O)CF, 147.1
4-chlorophenyl: CC(=O)OOC(=O)Cc1ccc(Cl)cc1, CC([O])=O + [O]C(=O)Cc1ccc(Cl)cc1, 147.3
isopropenyl: C=C(C)CC(=O)OOC(C)=O, C=C(C)CC([O])=O + CC([O])=O, 147.4
cyclobutyl: CC(=O)OOC(=O)CC1CCC1, CC([O])=O + [O]C(=O)CC1CCC1, 147.9
vinyl: C=CCC(=O)OOC(C)=O, C=CCC([O])=O + CC([O])=O, 147.9
silyl: CC(=O)OOC(=O)C[SiH3], CC([O])=O + [O]C(=O)C[SiH3], 148.0
methoxy: COCC(=O)OOC(C)=O, COCC([O])=O + CC([O])=O, 148.3
4-pyridyl: CC(=O)OOC(=O)Cc1ccncc1, CC([O])=O + [O]C(=O)Cc1ccncc1, 148.3
methoxymethyl: COCCC(=O)OOC(C)=O, COCCC([O])=O + CC([O])=O, 148.3
methoxycarbonyl: COC(=O)CC(=O)OOC(C)=O, COC(=O)CC([O])=O + CC([O])=O, 148.5
4-(trifluoromethyl)phenyl: CC(=O)OOC(=O)Cc1ccc(C(F)(F)F)cc1, CC([O])=O + [O]C(=O)Cc1ccc(C(F)(F)F)cc1, 148.5
benzyl: CC(=O)OOC(=O)CCc1ccccc1, CC([O])=O + [O]C(=O)CCc1ccccc1, 148.5
allyl: C=CCCC(=O)OOC(C)=O, C=CCCC([O])=O + CC([O])=O, 148.9
phenoxy: CC(=O)OOC(=O)COc1ccccc1, CC([O])=O + [O]C(=O)COc1ccccc1, 149.0
carboxy: CC(=O)OOC(=O)CC(=O)O, CC([O])=O + [O]C(=O)CC(=O)O, 149.2
4-nitrophenyl: CC(=O)OOC(=O)Cc1ccc([N+](=O)[O-])cc1, CC([O])=O + [O]C(=O)Cc1ccc([N+](=O)[O-])cc1, 149.3
4-cyanophenyl: CC(=O)OOC(=O)Cc1ccc(C#N)cc1, CC([O])=O + N#Cc1ccc(CC([O])=O)cc1, 149.5
aminomethyl: CC(=O)OOC(=O)CCN, CC([O])=O + NCCC([O])=O, 149.8
cyano: CC(=O)OOC(=O)CC#N, CC([O])=O + N#CCC([O])=O, 149.8
acetamido: CC(=O)NCC(=O)OOC(C)=O, CC(=O)NCC([O])=O + CC([O])=O, 149.9
acetoxy: CC(=O)OCC(=O)OOC(C)=O, CC(=O)OCC([O])=O + CC([O])=O, 149.9
trimethylsilyl: CC(=O)OOC(=O)C[Si](C)(C)C, CC([O])=O + C[Si](C)(C)CC([O])=O, 149.9
oxiranyl: CC(=O)OOC(=O)CC1CO1, CC([O])=O + [O]C(=O)CC1CO1, 150.1
carboxymethyl: CC(=O)OOC(=O)CCC(=O)O, CC([O])=O + [O]C(=O)CCC(=O)O, 150.3
2-hydroxyethyl: CC(=O)OOC(=O)CCCO, CC([O])=O + [O]C(=O)CCCO, 151.5
formyl: CC(=O)OOC(=O)CC=O, CC([O])=O + [O]C(=O)CC=O, 151.7
cyanomethyl: CC(=O)OOC(=O)CCC#N, CC([O])=O + N#CCCC([O])=O, 152.2
difluoromethyl: CC(=O)OOC(=O)CC(F)F, CC([O])=O + [O]C(=O)CC(F)F, 152.7
methylsulfinyl: CC(=O)OOC(=O)CS(C)=O, CC([O])=O + CS(=O)CC([O])=O, 154.9
carbamoyl: CC(=O)OOC(=O)CC(N)=O, CC([O])=O + NC(=O)CC([O])=O, 158.3
dihydroxyboryl: CC(=O)OOC(=O)CB(O)O, CC([O])=O + [O]C(=O)CB(O)O, 159.6

bromo: OCC(Br)CCl, O[CH]C(Br)CCl + [H], 389.7
amino: NC(CO)CCl, NC([CH]O)CCl + [H], 391.3
4-methoxyphenyl: COc1ccc(C(CO)CCl)cc1, COc1ccc(C([CH]O)CCl)cc1 + [H], 396.7
H: OCCCCl, O[CH]CCCl + [H], 397.4
methyl: CC(CO)CCl, CC([CH]O)CCl + [H], 398.3
cyclobutyl: OCC(CCl)C1CCC1, O[CH]C(CCl)C1CCC1 + [H], 398.4